# Loss of hydrogen chloride by substituent, computed (isolated molecules, 298.15 K, from a machine-learned potential, ±0.7 kcal/mol)

substituent	molecule	product	reaction enthalpy (kcal/mol)
nitro	O=[N+]([O-])C(Cl)CO	O=[N+]([O-])C=CO + Cl	1.4
carbamoyl	NC(=O)C(Cl)CO	NC(=O)C=CO + Cl	1.5
cyano	N#CC(Cl)CO	N#CC=CO + Cl	1.8
propynyl	CC#CC(Cl)CO	CC#CC=CO + Cl	4.3
mercapto	OCC(S)Cl	OC=CS + Cl	7.6
trifluoromethyl	OCC(Cl)C(F)(F)F	OC=CC(F)(F)F + Cl	8.2
chloro	OCC(Cl)Cl	OC=CCl + Cl	8.5
4-nitrophenyl	O=[N+]([O-])c1ccc(C(Cl)CO)cc1	O=[N+]([O-])c1ccc(C=CO)cc1 + Cl	8.8
4-pyridyl	OCC(Cl)c1ccncc1	OC=Cc1ccncc1 + Cl	9.1
4-chlorophenyl	OCC(Cl)c1ccc(Cl)cc1	OC=Cc1ccc(Cl)cc1 + Cl	9.6
phenoxy	OCC(Cl)Oc1ccccc1	OC=COc1ccccc1 + Cl	13.7
hydroxy	OCC(O)Cl	OC=CO + Cl	15.7